## Isomers of C9H10O5S, calculated (gas phase, 298.15 K, ±0.7 kcal/mol)

isomer,relative enthalpy (kcal/mol)
CS(=O)(=O)/C=C/C(=O)OCc1ccco1,41.4
CS(=O)(=O)COC(=O)/C=C/c1ccco1,34.8
C[S@](=O)CC(=O)OC(=O)Cc1ccco1,30.8
CS(=O)(=O)[C@H]1C(=O)OC[C@@H]1c1ccco1,22.7
CO[C@H](OC(=O)c1ccsc1)C(=O)CO,21.4
COC(=O)COS(=O)(=O)c1ccccc1,14.7
COC(=O)c1cccc(S(=O)(=O)OC)c1,11.6
COS(=O)(=O)c1cccc(OC(C)=O)c1,10.1
CS(=O)(=O)COC(=O)c1cccc(O)c1,9.2
COC(=O)c1cc(O)cc(S(C)(=O)=O)c1,7.7
COS(=O)(=O)c1cccc(CC(=O)O)c1,0.7
O=C(O)CCOS(=O)(=O)c1ccccc1,0.0